# Calculated isomers of C6H10N4 (gas phase, 298.15 K, from a machine-learned potential, ±1.9 kJ/mol)

isomer,relative enthalpy (kJ/mol)
Cc1nnc(CN)c(C)n1,0
C=CCN(C)c1ncn[nH]1,30
Cc1ncnnc1N(C)C,53
NCCCc1ccnnn1,106